# Electron affinities of radicals, calculated (isolated molecules, 298.15 K, from a machine-learned potential, ±0.02 eV)

radical	anion	electron affinity (eV)
[C]#Cc1cocc1N	[C-]#Cc1cocc1N	3.127
C#Cc1cocc1[NH]	C#Cc1cocc1[NH-]	1.400
C=CC(OC(=O)[CH]CC)C1CCC1	C=CC(OC(=O)[CH-]CC)C1CCC1	1.742
CN=C(C[NH])Cc1cccs1	CN=C(C[NH-])Cc1cccs1	1.310
[C]#CN1CCC(OC)CC1=O	[C-]#CN1CCC(OC)CC1=O	2.757
C#CN1CCC(OC)[CH]C1=O	C#CN1CCC(OC)[CH-]C1=O	2.076
[C]#Cc1ncc(C(C)c2nncn2Cc2cscn2)o1	[C-]#Cc1ncc(C(C)c2nncn2Cc2cscn2)o1	3.982